**Enthalpies of isomers (computed, isolated molecules, 298.15 K)**

**C10H19NS (±0.5 kcal/mol)**

isomer                             relative enthalpy (kcal/mol)
C=C[C@@H](N/C=C/C(C)(C)C)SC        24.1
CS[C@@]12CCCC[C@]1(CN)CC2          11.0
CC(C)(C)[C@@H]1N[C@H]2CCSC[C@H]21  10.4
C1CC[C@@H]2CCNCC[C@@H]2SC1         4.0
C1CC[C@@H]2CCCCS[C@H]2NC1          2.9
C1CC[C@@H]2CNCSCC[C@@H]2C1         2.8
C1CC[C@@H]2CCCN[C@H]2CSC1          1.4
C1CCN[C@@H]2CSCC[C@@H]2CC1         1.4
C1CN[C@@H]2CCCSCC[C@H]2C1          0.8
CN(C)[C@@H]1CCC[C@H]2SCC[C@@H]12   0.5
C1CCN[C@@H]2CCCS[C@H]2CC1          0.2
C1CCN[C@@H]2SCCC[C@H]2CC1          0.0

**C3H4BrF2N (±0.17 kcal/mol)**

isomer                 relative enthalpy (kcal/mol)
FC(F)[N@@]1C[C@H]1Br   2.2
FC(F)[N@@]1C[C@@H]1Br  0.0

**C8H14BF3N4O7 (±0.3 kcal/mol)**

isomer                                                    relative enthalpy (kcal/mol)
NN/C(=N/O)OCN1C[C@@H](O)[C@@H](OC(F)(F)F)[C@H]1B(O)OC=O   4.9
NN/C(=N/O)OCN1C[C@@H](O)[C@H](OC(F)(F)F)[C@H]1B(O)OC=O    3.9
NN/C(=N\O)OCN1C[C@@H](O)[C@@H](OC(F)(F)F)[C@@H]1B(O)OC=O  2.5
NN/C(=N/O)OCN1C[C@@H](O)[C@@H](OC(F)(F)F)[C@@H]1B(O)OC=O  0.0